Computed effects of one substituent (isolated molecules, 298.15 K, ±0.6 kcal/mol)

**Bond dissociation enthalpy**

substituent        molecule                         product                                 bond dissociation enthalpy (kcal/mol)
vinyl              C=CCC(=O)C(=O)Cc1cccs1           C=CCC(=O)[C]=O + [CH2]c1cccs1           68.5
phenoxy            O=C(COc1ccccc1)C(=O)Cc1cccs1     O=[C]C(=O)COc1ccccc1 + [CH2]c1cccs1     68.5
H                  CC(=O)C(=O)Cc1cccs1              CC(=O)[C]=O + [CH2]c1cccs1              68.6
methoxycarbonyl    COC(=O)CC(=O)C(=O)Cc1cccs1       COC(=O)CC(=O)[C]=O + [CH2]c1cccs1       68.7
oxiranyl           O=C(Cc1cccs1)C(=O)CC1CO1         O=[C]C(=O)CC1CO1 + [CH2]c1cccs1         69.2
benzyl             O=C(CCc1ccccc1)C(=O)Cc1cccs1     O=[C]C(=O)CCc1ccccc1 + [CH2]c1cccs1     70.1
trifluoromethyl    O=C(Cc1cccs1)C(=O)CC(F)(F)F      O=[C]C(=O)CC(F)(F)F + [CH2]c1cccs1      70.3
dimethylphosphino  CP(C)CC(=O)C(=O)Cc1cccs1         CP(C)CC(=O)[C]=O + [CH2]c1cccs1         70.5
4-chlorophenyl     O=C(Cc1ccc(Cl)cc1)C(=O)Cc1cccs1  O=[C]C(=O)Cc1ccc(Cl)cc1 + [CH2]c1cccs1  71.6
4-pyridyl          O=C(Cc1ccncc1)C(=O)Cc1cccs1      O=[C]C(=O)Cc1ccncc1 + [CH2]c1cccs1      71.6

substituent      molecule                  product                              bond dissociation enthalpy (kcal/mol)
ethyl            CCCCCCCOC(C)=O            [CH2]CCCC + [CH2]COC(C)=O            89.6
methoxy          COCCCCCOC(C)=O            [CH2]CCOC + [CH2]COC(C)=O            89.6
benzyl           CC(=O)OCCCCCCc1ccccc1     [CH2]COC(C)=O + [CH2]CCCc1ccccc1     89.9
amino            CC(=O)OCCCCCN             [CH2]COC(C)=O + [CH2]CCN             89.9
trifluoromethyl  CC(=O)OCCCCCC(F)(F)F      [CH2]COC(C)=O + [CH2]CCC(F)(F)F      89.9
H                CCCCCOC(C)=O              [CH2]CC + [CH2]COC(C)=O              90.0
dimethylamino    CC(=O)OCCCCCN(C)C         [CH2]COC(C)=O + [CH2]CCN(C)C         90.1
hydroxymethyl    CC(=O)OCCCCCCO            [CH2]COC(C)=O + [CH2]CCCO            90.1
methylthio       CSCCCCCOC(C)=O            [CH2]CCSC + [CH2]COC(C)=O            90.1
vinyl            C=CCCCCCOC(C)=O           [CH2]CCC=C + [CH2]COC(C)=O           90.1
methyl           CCCCCCOC(C)=O             [CH2]CCC + [CH2]COC(C)=O             90.1
formyl           CC(=O)OCCCCCC=O           [CH2]COC(C)=O + [CH2]CCC=O           90.2
cyclopropyl      CC(=O)OCCCCCC1CC1         [CH2]COC(C)=O + [CH2]CCC1CC1         90.2
fluoro           CC(=O)OCCCCCF             [CH2]COC(C)=O + [CH2]CCF             90.2
isopropyl        CC(=O)OCCCCCC(C)C         [CH2]COC(C)=O + [CH2]CCC(C)C         90.2
acetyl           CC(=O)CCCCCOC(C)=O        [CH2]CCC(C)=O + [CH2]COC(C)=O        90.3
aminomethyl      CC(=O)OCCCCCCN            [CH2]COC(C)=O + [CH2]CCCN            90.3
tert-butyl       CC(=O)OCCCCCC(C)(C)C      [CH2]COC(C)=O + [CH2]CCC(C)(C)C      90.3
ethynyl          C#CCCCCCOC(C)=O           C#CCC[CH2] + [CH2]COC(C)=O           90.4
methoxycarbonyl  COC(=O)CCCCCOC(C)=O       [CH2]CCC(=O)OC + [CH2]COC(C)=O       90.7
nitro            CC(=O)OCCCCC[N+](=O)[O-]  [CH2]COC(C)=O + [CH2]CC[N+](=O)[O-]  90.7
chloro           CC(=O)OCCCCCCl            [CH2]COC(C)=O + [CH2]CCCl            90.8
carboxy          CC(=O)OCCCCCC(=O)O        [CH2]COC(C)=O + [CH2]CCC(=O)O        90.8
bromo            CC(=O)OCCCCCBr            [CH2]COC(C)=O + [CH2]CCBr            90.8
mercapto         CC(=O)OCCCCCS             [CH2]COC(C)=O + [CH2]CCS             91.0
cyano            CC(=O)OCCCCCC#N           [CH2]COC(C)=O + [CH2]CCC#N           91.4
methylsulfonyl   CC(=O)OCCCCCS(C)(=O)=O    [CH2]COC(C)=O + [CH2]CCS(C)(=O)=O    91.4
acetamido        CC(=O)NCCCCCOC(C)=O       [CH2]CCNC(C)=O + [CH2]COC(C)=O       91.6
phenyl           CC(=O)OCCCCCc1ccccc1      [CH2]COC(C)=O + [CH2]CCc1ccccc1      91.7
carbamoyl        CC(=O)OCCCCCC(N)=O        [CH2]COC(C)=O + [CH2]CCC(N)=O        91.7
acetoxy          CC(=O)OCCCCCOC(C)=O       [CH2]COC(C)=O + [CH2]CCOC(C)=O       91.9
hydroxy          CC(=O)OCCCCCO             [CH2]COC(C)=O + [CH2]CCO             92.3

**Deprotonation enthalpy**

substituent     molecule                       product                           deprotonation enthalpy (kcal/mol)
cyanomethyl     N#CCNC(=O)Nc1ccc(F)cc1         N#CCNC(=O)[N-]c1ccc(F)cc1         334.8
vinyl           C=CNC(=O)Nc1ccc(F)cc1          C=CNC(=O)[N-]c1ccc(F)cc1          337.3
propargyl       C#CCNC(=O)Nc1ccc(F)cc1         C#CCNC(=O)[N-]c1ccc(F)cc1         340.9
trimethylsilyl  C[Si](C)(C)NC(=O)Nc1ccc(F)cc1  C[Si](C)(C)NC(=O)[N-]c1ccc(F)cc1  341.6
allyl           C=CCNC(=O)Nc1ccc(F)cc1         C=CCNC(=O)[N-]c1ccc(F)cc1         342.7
H               NC(=O)Nc1ccc(F)cc1             NC(=O)[N-]c1ccc(F)cc1             344.2